# Calculated electron affinities of radicals (isolated molecules, 298.15 K, ±2 kJ/mol)

radical: anion, electron affinity (kJ/mol)
CC([O])C(O)N(C)C: CC([O-])C(O)N(C)C, 253
CC(O)C([O])N(C)C: CC(O)C([O-])N(C)C, 259
C#Cc1c([S])cccc1C=O: C#Cc1c([S-])cccc1C=O, 276
[C]#Cc1c(S)cccc1C=O: [C-]#Cc1c(S)cccc1C=O, 375